# Conformers (calculated, gas phase, atoms numbered as in the SMILES, hydrogens last, machine-learned potential, ±0.4 kJ/mol)

## COc1ccc(C[C@@H](N)CCl)cc1

| conformer | shape | relative energy (kJ/mol) |
| --- | --- | --- |
| 1 | C1-O2-C3-C4 179°; C5-C6-C7-C8 79°; C6-C7-C8-N9 63°; C7-C8-N9-H22 -179°; C7-C8-C10-Cl11 176° | 0.0 |
| 2 | C1-O2-C3-C4 0°; C5-C6-C7-C8 -92°; C6-C7-C8-N9 -62°; C7-C8-N9-H22 64°; C7-C8-C10-Cl11 62° | 1.3 |
| 3 | C1-O2-C3-C4 180°; C5-C6-C7-C8 100°; C6-C7-C8-N9 175°; C7-C8-N9-H22 67°; C7-C8-C10-Cl11 -64° | 2.3 |
| 4 | C1-O2-C3-C4 -179°; C5-C6-C7-C8 -100°; C6-C7-C8-N9 65°; C7-C8-N9-H22 -168°; C7-C8-C10-Cl11 69° | 3.4 |
| 5 | C1-O2-C3-C4 180°; C5-C6-C7-C8 -100°; C6-C7-C8-N9 59°; C7-C8-N9-H22 -52°; C7-C8-C10-Cl11 -65° | 3.7 |

## COc1ccc(C[C@@H](N)Oc2ccccc2)cc1

| conformer | shape | relative energy (kJ/mol) |
| --- | --- | --- |
| 1 | C1-O2-C3-C4 -1°; C5-C6-C7-C8 99°; C6-C7-C8-N9 -55°; C7-C8-N9-H27 177°; C7-C8-O10-C11 169° | 0.0 |
| 2 | C1-O2-C3-C4 -1°; C5-C6-C7-C8 94°; C6-C7-C8-N9 72°; C7-C8-N9-H27 62°; C7-C8-O10-C11 169° | 5.9 |
| 3 | C1-O2-C3-C4 -179°; C5-C6-C7-C8 91°; C6-C7-C8-N9 73°; C7-C8-N9-H27 -178°; C7-C8-O10-C11 169° | 6.0 |
| 4 | C1-O2-C3-C4 0°; C5-C6-C7-C8 23°; C6-C7-C8-N9 162°; C7-C8-N9-H27 177°; C7-C8-O10-C11 164° | 9.2 |
| 5 | C1-O2-C3-C4 0°; C5-C6-C7-C8 -2°; C6-C7-C8-N9 172°; C7-C8-N9-H27 58°; C7-C8-O10-C11 163° | 9.3 |

## COc1ccc(C[C@@H](N)SC)cc1

| conformer | shape | relative energy (kJ/mol) |
| --- | --- | --- |
| 1 | C1-O2-C3-C4 2°; C5-C6-C7-C8 -91°; C6-C7-C8-N9 -60°; C7-C8-N9-H22 66°; C7-C8-S10-C11 169° | 0.0 |
| 2 | C1-O2-C3-C4 0°; C5-C6-C7-C8 101°; C6-C7-C8-N9 176°; C7-C8-N9-H22 58°; C7-C8-S10-C11 88° | 0.7 |
| 3 | C1-O2-C3-C4 179°; C5-C6-C7-C8 76°; C6-C7-C8-N9 59°; C7-C8-N9-H22 -59°; C7-C8-S10-C11 174° | 0.8 |
| 4 | C1-O2-C3-C4 -1°; C5-C6-C7-C8 77°; C6-C7-C8-N9 59°; C7-C8-N9-H22 -59°; C7-C8-S10-C11 173° | 1.1 |
| 5 | C1-O2-C3-C4 179°; C5-C6-C7-C8 -88°; C6-C7-C8-N9 -56°; C7-C8-N9-H22 179°; C7-C8-S10-C11 69° | 1.1 |

## COc1ccc(C[C@@H](N)[Si](C)(C)C)cc1

| conformer | shape | relative energy (kJ/mol) |
| --- | --- | --- |
| 1 | C1-O2-C3-C4 179°; C5-C6-C7-C8 75°; C6-C7-C8-N9 61°; C7-C8-N9-H24 -56°; C7-C8-Si10-C11 67° | 0.0 |
| 2 | C1-O2-C3-C4 -1°; C5-C6-C7-C8 78°; C6-C7-C8-N9 62°; C7-C8-N9-H24 -57°; C7-C8-Si10-C11 -173° | 0.6 |
| 3 | C1-O2-C3-C4 179°; C5-C6-C7-C8 -100°; C6-C7-C8-N9 56°; C7-C8-N9-H24 -56°; C7-C8-Si10-C11 46° | 1.3 |
| 4 | C1-O2-C3-C4 -1°; C5-C6-C7-C8 115°; C6-C7-C8-N9 179°; C7-C8-N9-H24 -174°; C7-C8-Si10-C11 77° | 2.2 |
| 5 | C1-O2-C3-C4 -179°; C5-C6-C7-C8 80°; C6-C7-C8-N9 -61°; C7-C8-N9-H24 -56°; C7-C8-Si10-C11 162° | 3.7 |

## COc1ccc(C[C@@H](N)c2ccncc2)cc1

| conformer | shape | relative energy (kJ/mol) |
| --- | --- | --- |
| 1 | C1-O2-C3-C4 -179°; C5-C6-C7-C8 79°; C6-C7-C8-N9 62°; C7-C8-N9-H26 -57°; C7-C8-C10-C11 -85° | 0.0 |
| 2 | C1-O2-C3-C4 1°; C5-C6-C7-C8 84°; C6-C7-C8-N9 63°; C7-C8-N9-H26 -60°; C7-C8-C10-C11 96° | 0.7 |
| 3 | C1-O2-C3-C4 180°; C5-C6-C7-C8 -81°; C6-C7-C8-N9 178°; C7-C8-N9-H26 -59°; C7-C8-C10-C11 95° | 0.8 |
| 4 | C1-O2-C3-C4 179°; C5-C6-C7-C8 93°; C6-C7-C8-N9 176°; C7-C8-N9-H26 -59°; C7-C8-C10-C11 96° | 1.9 |